Conformers, calculated (isolated molecules, atoms numbered as in the SMILES, hydrogens last, ±0.4 kJ/mol)

**C=CC/C=C\CO[C@H](C)C=C**

| conformer | shape | ΔE (kJ/mol) |
| --- | --- | --- |
| 1 | C1-C2-C3-C4 121°; C2-C3-C4-C5 123°; C4-C5-C6-O7 -116°; C5-C6-O7-C8 77°; C6-O7-C8-C9 -165° | 0.00 |
| 2 | C1-C2-C3-C4 -9°; C2-C3-C4-C5 107°; C4-C5-C6-O7 117°; C5-C6-O7-C8 179°; C6-O7-C8-C9 -169° | 4.35 |
| 3 | C1-C2-C3-C4 -118°; C2-C3-C4-C5 -121°; C4-C5-C6-O7 130°; C5-C6-O7-C8 177°; C6-O7-C8-C9 -168° | 4.55 |
| 4 | C1-C2-C3-C4 -14°; C2-C3-C4-C5 103°; C4-C5-C6-O7 -128°; C5-C6-O7-C8 -179°; C6-O7-C8-C9 -168° | 5.23 |
| 5 | C1-C2-C3-C4 117°; C2-C3-C4-C5 116°; C4-C5-C6-O7 -121°; C5-C6-O7-C8 -179°; C6-O7-C8-C9 -168° | 5.41 |

**C=CC/C=C/CO[C@H](C=C)B(O)O**

| conformer | shape | ΔE (kJ/mol) |
| --- | --- | --- |
| 1 | C1-C2-C3-C4 121°; C2-C3-C4-C5 -119°; C4-C5-C6-O7 121°; C5-C6-O7-C8 -73°; C6-O7-C8-C9 -79°; hydrogen bond O12-H···O7 2.11 Å | 0.00 |
| 2 | C1-C2-C3-C4 -117°; C2-C3-C4-C5 -111°; C4-C5-C6-O7 -115°; C5-C6-O7-C8 64°; C6-O7-C8-C9 -103°; hydrogen bond O13-H···O7 2.11 Å | 2.74 |
| 3 | C1-C2-C3-C4 13°; C2-C3-C4-C5 -116°; C4-C5-C6-O7 -118°; C5-C6-O7-C8 64°; C6-O7-C8-C9 -103°; hydrogen bond O12-H···O7 2.12 Å | 3.14 |
| 4 | C1-C2-C3-C4 -121°; C2-C3-C4-C5 123°; C4-C5-C6-O7 123°; C5-C6-O7-C8 177°; C6-O7-C8-C9 -69°; hydrogen bond O13-H···O7 2.14 Å | 8.46 |
| 5 | C1-C2-C3-C4 -119°; C2-C3-C4-C5 -118°; C4-C5-C6-O7 -120°; C5-C6-O7-C8 -173°; C6-O7-C8-C9 -160°; hydrogen bond O13-H···O7 2.24 Å | 14.54 |